# Calculated conformers (gas phase, atoms numbered as in the SMILES, hydrogens last, machine-learned potential, ±0.1 kcal/mol)

## C(=N/C1CC1)/[C@H]1CCc2ncncc2NC1

conformer	shape	relative energy (kcal/mol)
1	C1-N2-C3-C4 147°; N2-C1-C6-C7 155°	0.00
2	C1-N2-C3-C4 147°; N2-C1-C6-C7 82°	0.18
3	C1-N2-C3-C4 -147°; N2-C1-C6-C7 84°	1.41
4	C1-N2-C3-C4 -148°; N2-C1-C6-C7 87°	1.42
5	C1-N2-C3-C4 151°; N2-C1-C6-C7 77°	1.87

## N=C(CO)Cc1ccc(N)cc1

conformer	shape	relative energy (kcal/mol)
1	N1-C2-C3-O4 -1°; C2-C3-O4-H16 1°; N1-C2-C5-C6 -2°; C2-C5-C6-C7 -87°; C8-C9-N10-H21 -156°; hydrogen bond O4-H···N1 1.99 Å	0.00
2	N1-C2-C3-O4 -3°; C2-C3-O4-H16 2°; N1-C2-C5-C6 -127°; C2-C5-C6-C7 74°; C8-C9-N10-H21 -27°; hydrogen bond O4-H···N1 1.99 Å	1.40
3	N1-C2-C3-O4 2°; C2-C3-O4-H16 0°; N1-C2-C5-C6 122°; C2-C5-C6-C7 111°; C8-C9-N10-H21 156°; hydrogen bond O4-H···N1 1.99 Å	1.44
4	N1-C2-C3-O4 8°; C2-C3-O4-H16 76°; N1-C2-C5-C6 -105°; C2-C5-C6-C7 62°; C8-C9-N10-H21 156°; hydrogen bond N1-H···O4 2.26 Å	2.98
5	N1-C2-C3-O4 -7°; C2-C3-O4-H16 -75°; N1-C2-C5-C6 -119°; C2-C5-C6-C7 -113°; C8-C9-N10-H21 -156°; hydrogen bond N1-H···O4 2.25 Å	3.38

## C=CCc1ccc(CC=C)o1

conformer	shape	relative energy (kcal/mol)
1	C1-C2-C3-C4 -118°; C2-C3-C4-C5 15°; C6-C7-C8-C9 -17°; C7-C8-C9-C10 118°	0.00
2	C1-C2-C3-C4 -118°; C2-C3-C4-C5 18°; C6-C7-C8-C9 -104°; C7-C8-C9-C10 4°	0.12
3	C1-C2-C3-C4 -118°; C2-C3-C4-C5 20°; C6-C7-C8-C9 -113°; C7-C8-C9-C10 -121°	0.15
4	C1-C2-C3-C4 117°; C2-C3-C4-C5 -17°; C6-C7-C8-C9 113°; C7-C8-C9-C10 -123°	0.31
5	C1-C2-C3-C4 -123°; C2-C3-C4-C5 113°; C6-C7-C8-C9 110°; C7-C8-C9-C10 -123°	0.65